Electron affinities of radicals, calculated (isolated molecules, 298.15 K, machine-learned potential, ±2 kJ/mol):

radical,anion,electron affinity (kJ/mol)
[C]#Cc1ncccc1C(=O)OC,[C-]#Cc1ncccc1C(=O)OC,344
[C]#Cc1ncccc1C(C)=O,[C-]#Cc1ncccc1C(C)=O,367
C#Cc1ncccc1C([CH2])=O,C#Cc1ncccc1C([CH2-])=O,216